**Reaction enthalpies from bond strengths (calculated, gas phase, 298.15 K, bond dissociation enthalpies in kJ/mol, from a machine-learned potential, ±1.9 kJ/mol)**

CC(C)CC=CCl + Br → CC(C)CC=CBr + Cl: ΔH -5 kJ/mol
  broken: C-Cl in CC(C)CC=CCl 401, Br-H in Br 365
  formed: C-Br in CC(C)CC=CBr 340, Cl-H in Cl 431